## Deprotonation enthalpies (computed, isolated molecules, 298.15 K, ±0.4 kcal/mol)

### O=C1CCC1CF

ion formed	atom	deprotonation enthalpy (kcal/mol)
O=C1CC[C-]1CF	C	355.4
O=C1[CH-]CC1CF	C	358.6

### N#CC1CCCC(N)O1

ion formed	atom	deprotonation enthalpy (kcal/mol)
N#C[C-]1CCCC(N)O1	C	373.6

### CSC=CCC#N

ion formed	atom	deprotonation enthalpy (kcal/mol)
CSC=C[CH-]C#N	C	347.9